**Reaction energies, computed (isolated molecules, 298.15 K, ±0.04 eV)**

| reaction | type | reaction enthalpy (eV) | ΔG (eV) |
| --- | --- | --- | --- |
| CC(=O)Nc1ccc2c(OC(=O)CCl)c[nH]c2c1 + hydrogen chloride, Cl ⇌ CC(=O)Nc1ccc2c(OC(C)=O)c[nH]c2c1 + chlorine, ClCl | reverse of the chlorination of a saturated carbon | 0.988 | 0.947 |
| CC(=O)Oc1c[nH]c2cc(NC(=O)CCl)ccc12 + hydrogen chloride, Cl ⇌ CC(=O)Nc1ccc2c(OC(C)=O)c[nH]c2c1 + chlorine, ClCl | reverse of the chlorination of a saturated carbon | 1.177 | 1.123 |
| CC(=O)Nc1ccc2c(OC(C)=O)c(Cl)[nH]c2c1 + hydrogen chloride, Cl ⇌ CC(=O)Nc1ccc2c(OC(C)=O)c[nH]c2c1 + chlorine, ClCl | reverse of the chlorination of the aromatic ring | 1.111 | 1.102 |
| acetic acid, CC(=O)O + CC(=O)Oc1c[nH]c2cc(N)ccc12 ⇌ CC(=O)Nc1ccc2c(OC(C)=O)c[nH]c2c1 + water, O | reverse of the hydrolysis of the C(=O)-N bond | -0.125 | -0.052 |
| CC(=O)Nc1cc2[nH]cc(S(C)(=O)=O)c2cc1[N+](=O)[O-] + water, O ⇌ CC(=O)Nc1ccc2c(S(C)(=O)=O)c[nH]c2c1 + nitric acid, O[N+](=O)[O-] | reverse of the nitration of the aromatic ring with nitric acid | 1.288 | 1.202 |
| CC(=O)Nc1cc2[nH]cc(S(C)(=O)=O)c2cc1Cl + hydrogen chloride, Cl ⇌ CC(=O)Nc1ccc2c(S(C)(=O)=O)c[nH]c2c1 + chlorine, ClCl | reverse of the chlorination of the aromatic ring | 1.283 | 1.251 |
| acetic acid, CC(=O)O + CS(=O)(=O)c1c[nH]c2cc(N)ccc12 ⇌ CC(=O)Nc1ccc2c(S(C)(=O)=O)c[nH]c2c1 + water, O | reverse of the hydrolysis of the C(=O)-N bond | -0.117 | -0.047 |
| CC(=O)Nc1cc(Cl)c2c(S(C)(=O)=O)c[nH]c2c1 + hydrogen chloride, Cl ⇌ CC(=O)Nc1ccc2c(S(C)(=O)=O)c[nH]c2c1 + chlorine, ClCl | reverse of the chlorination of the aromatic ring | 1.146 | 1.105 |
| CC(=O)Nc1ccc2c(S)c[nH]c2c1[N+](=O)[O-] + water, O ⇌ CC(=O)Nc1ccc2c(S)c[nH]c2c1 + nitric acid, O[N+](=O)[O-] | reverse of the nitration of the aromatic ring with nitric acid | 1.405 | 1.313 |
| CC(=O)Nc1ccc2c(S)c([N+](=O)[O-])[nH]c2c1 + water, O ⇌ CC(=O)Nc1ccc2c(S)c[nH]c2c1 + nitric acid, O[N+](=O)[O-] | reverse of the nitration of the aromatic ring with nitric acid | 1.321 | 1.239 |
| acetic acid, CC(=O)O + Nc1ccc2c(S)c[nH]c2c1 ⇌ CC(=O)Nc1ccc2c(S)c[nH]c2c1 + water, O | reverse of the hydrolysis of the C(=O)-N bond | -0.129 | -0.062 |
| ethane, CC + O=CNc1ccc2c(S)c[nH]c2c1 ⇌ CC(=O)Nc1ccc2c(S)c[nH]c2c1 + methane, C | reverse of the exchange of groups with methane | -0.372 | -0.367 |
| CC(=O)Nc1ccc2c([N+](=O)[O-])c(Cl)[nH]c2c1 + hydrogen chloride, Cl ⇌ CC(=O)Nc1ccc2c([N+](=O)[O-])c[nH]c2c1 + chlorine, ClCl | reverse of the chlorination of the aromatic ring | 1.042 | 1.023 |
| CC(=O)Nc1ccc2c(N)c[nH]c2c1 + 2 water, O ⇌ CC(=O)Nc1ccc2c([N+](=O)[O-])c[nH]c2c1 + 3 hydrogen, [H][H] | reverse of the reduction of the nitro group with hydrogen | 4.493 | 4.387 |
| ethane, CC + O=CNc1ccc2c([N+](=O)[O-])c[nH]c2c1 ⇌ CC(=O)Nc1ccc2c([N+](=O)[O-])c[nH]c2c1 + methane, C | reverse of the exchange of groups with methane | -0.381 | -0.376 |
| CC(=O)Nc1ccc2c([N+](=O)[O-])c([N+](=O)[O-])[nH]c2c1 + water, O ⇌ CC(=O)Nc1ccc2c([N+](=O)[O-])c[nH]c2c1 + nitric acid, O[N+](=O)[O-] | reverse of the nitration of the aromatic ring with nitric acid | 0.792 | 0.733 |
| O=C(CCl)Nc1ccc2cc[nH]c2c1 + hydrogen chloride, Cl ⇌ CC(=O)Nc1ccc2cc[nH]c2c1 + chlorine, ClCl | reverse of the chlorination of a saturated carbon | 1.182 | 1.125 |
| acetic acid, CC(=O)O + Nc1ccc2cc[nH]c2c1 ⇌ CC(=O)Nc1ccc2cc[nH]c2c1 + water, O | reverse of the hydrolysis of the C(=O)-N bond | -0.132 | -0.072 |
| CC(=O)Nc1cc2[nH]ccc2cc1[N+](=O)[O-] + water, O ⇌ CC(=O)Nc1ccc2cc[nH]c2c1 + nitric acid, O[N+](=O)[O-] | reverse of the nitration of the aromatic ring with nitric acid | 1.379 | 1.296 |
| ethane, CC + O=CNc1ccc2cc[nH]c2c1 ⇌ CC(=O)Nc1ccc2cc[nH]c2c1 + methane, C | reverse of the exchange of groups with methane | -0.366 | -0.362 |
| N#Cc1ccc2c(OC(=O)CCl)c[nH]c2c1 + hydrogen chloride, Cl ⇌ CC(=O)Oc1c[nH]c2cc(C#N)ccc12 + chlorine, ClCl | reverse of the chlorination of a saturated carbon | 0.970 | 0.930 |
| CC(=O)Oc1c[nH]c2cc(C#N)cc(Cl)c12 + hydrogen chloride, Cl ⇌ CC(=O)Oc1c[nH]c2cc(C#N)ccc12 + chlorine, ClCl | reverse of the chlorination of the aromatic ring | 1.175 | 1.149 |
| CC(=O)Oc1c[nH]c2c([N+](=O)[O-])c(C#N)ccc12 + water, O ⇌ CC(=O)Oc1c[nH]c2cc(C#N)ccc12 + nitric acid, O[N+](=O)[O-] | reverse of the nitration of the aromatic ring with nitric acid | 1.146 | 1.066 |
| hydrogen cyanide, C#N + CC(=O)Oc1c[nH]c2cc(C)ccc12 ⇌ CC(=O)Oc1c[nH]c2cc(C#N)ccc12 + methane, C | reverse of the exchange of groups with methane | -0.442 | -0.394 |